**Bond lengths and angles, calculated (gas phase, atoms numbered as in the SMILES, hydrogens last)**

**O=C(O)C[C@H]1C(=O)NC(=O)[C@@H]1c1ccco1**

{"bond": "O1=C2", "length_angstrom": 1.205}
{"bond": "C2-O3", "length_angstrom": 1.343}
{"bond": "C2-C4", "length_angstrom": 1.504}
{"bond": "C4-C5", "length_angstrom": 1.516}
{"bond": "C5-C6", "length_angstrom": 1.520}
{"bond": "C6=O7", "length_angstrom": 1.204}
{"bond": "C6-N8", "length_angstrom": 1.380}
{"bond": "N8-C9", "length_angstrom": 1.383}
{"bond": "C9=O10", "length_angstrom": 1.201}
{"bond": "C9-C11", "length_angstrom": 1.533}
{"bond": "C11-C12", "length_angstrom": 1.480}
{"bond": "C12:C13", "length_angstrom": 1.355}
{"bond": "C13:C14", "length_angstrom": 1.433}
{"bond": "C14:C15", "length_angstrom": 1.353}
{"bond": "C15:O16", "length_angstrom": 1.362}
{"bond": "C11-C5", "length_angstrom": 1.538}
{"bond": "O16:C12", "length_angstrom": 1.364}

{"angle": "O1-C2-O3", "value_degrees": 123.0}
{"angle": "O1-C2-C4", "value_degrees": 125.2}
{"angle": "O3-C2-C4", "value_degrees": 111.8}
{"angle": "C2-C4-C5", "value_degrees": 112.4}
{"angle": "C4-C5-C6", "value_degrees": 112.2}
{"angle": "C4-C5-C11", "value_degrees": 116.8}
{"angle": "C6-C5-C11", "value_degrees": 104.6}
{"angle": "C5-C6-O7", "value_degrees": 126.9}
{"angle": "C5-C6-N8", "value_degrees": 107.3}
{"angle": "O7-C6-N8", "value_degrees": 125.8}
{"angle": "C6-N8-C9", "value_degrees": 114.6}
{"angle": "N8-C9-O10", "value_degrees": 125.5}
{"angle": "N8-C9-C11", "value_degrees": 107.1}
{"angle": "O10-C9-C11", "value_degrees": 127.3}

**O=C(O)C[C@H]1C(=O)NC(=O)[C@H]1c1ccncc1**

{"bond": "O1=C2", "length_angstrom": 1.205}
{"bond": "C2-O3", "length_angstrom": 1.343}
{"bond": "C2-C4", "length_angstrom": 1.502}
{"bond": "C4-C5", "length_angstrom": 1.514}
{"bond": "C5-C6", "length_angstrom": 1.520}
{"bond": "C6=O7", "length_angstrom": 1.204}
{"bond": "C6-N8", "length_angstrom": 1.383}
{"bond": "N8-C9", "length_angstrom": 1.387}
{"bond": "C9=O10", "length_angstrom": 1.202}
{"bond": "C9-C11", "length_angstrom": 1.526}
{"bond": "C11-C12", "length_angstrom": 1.509}
{"bond": "C12:C13", "length_angstrom": 1.390}
{"bond": "C13:C14", "length_angstrom": 1.391}
{"bond": "C14:N15", "length_angstrom": 1.334}
{"bond": "N15:C16", "length_angstrom": 1.335}
{"bond": "C16:C17", "length_angstrom": 1.389}
{"bond": "C11-C5", "length_angstrom": 1.548}
{"bond": "C17:C12", "length_angstrom": 1.393}

{"angle": "O1-C2-O3", "value_degrees": 123.0}
{"angle": "O1-C2-C4", "value_degrees": 125.3}
{"angle": "O3-C2-C4", "value_degrees": 111.7}
{"angle": "C2-C4-C5", "value_degrees": 111.4}
{"angle": "C4-C5-C6", "value_degrees": 112.1}
{"angle": "C4-C5-C11", "value_degrees": 118.1}
{"angle": "C6-C5-C11", "value_degrees": 104.5}
{"angle": "C5-C6-O7", "value_degrees": 127.5}
{"angle": "C5-C6-N8", "value_degrees": 107.1}
{"angle": "O7-C6-N8", "value_degrees": 125.4}
{"angle": "C6-N8-C9", "value_degrees": 114.5}
{"angle": "N8-C9-O10", "value_degrees": 125.0}
{"angle": "N8-C9-C11", "value_degrees": 107.3}
{"angle": "O10-C9-C11", "value_degrees": 127.6}

**O=C(O)C[C@H]1C(=O)NC(=O)[C@@H]1c1ccncc1**

{"bond": "O1=C2", "length_angstrom": 1.204}
{"bond": "C2-O3", "length_angstrom": 1.342}
{"bond": "C2-C4", "length_angstrom": 1.504}
{"bond": "C4-C5", "length_angstrom": 1.516}
{"bond": "C5-C6", "length_angstrom": 1.521}
{"bond": "C6=O7", "length_angstrom": 1.204}
{"bond": "C6-N8", "length_angstrom": 1.380}
{"bond": "N8-C9", "length_angstrom": 1.384}
{"bond": "C9=O10", "length_angstrom": 1.202}
{"bond": "C9-C11", "length_angstrom": 1.527}
{"bond": "C11-C12", "length_angstrom": 1.501}
{"bond": "C12:C13", "length_angstrom": 1.392}
{"bond": "C13:C14", "length_angstrom": 1.388}
{"bond": "C14:N15", "length_angstrom": 1.336}
{"bond": "N15:C16", "length_angstrom": 1.333}
{"bond": "C16:C17", "length_angstrom": 1.391}
{"bond": "C11-C5", "length_angstrom": 1.540}
{"bond": "C17:C12", "length_angstrom": 1.390}

{"angle": "O1-C2-O3", "value_degrees": 123.1}
{"angle": "O1-C2-C4", "value_degrees": 125.1}
{"angle": "O3-C2-C4", "value_degrees": 111.8}
{"angle": "C2-C4-C5", "value_degrees": 112.3}
{"angle": "C4-C5-C6", "value_degrees": 112.2}
{"angle": "C4-C5-C11", "value_degrees": 116.8}
{"angle": "C6-C5-C11", "value_degrees": 104.7}
{"angle": "C5-C6-O7", "value_degrees": 126.9}
{"angle": "C5-C6-N8", "value_degrees": 107.1}
{"angle": "O7-C6-N8", "value_degrees": 125.9}
{"angle": "C6-N8-C9", "value_degrees": 114.6}
{"angle": "N8-C9-O10", "value_degrees": 125.2}
{"angle": "N8-C9-C11", "value_degrees": 107.4}
{"angle": "O10-C9-C11", "value_degrees": 127.4}

**O=C1C[C@H](C(=O)O)C(=O)N1**

{"bond": "O1=C2", "length_angstrom": 1.199}
{"bond": "C2-C3", "length_angstrom": 1.515}
{"bond": "C3-C4", "length_angstrom": 1.524}
{"bond": "C4-C5", "length_angstrom": 1.528}
{"bond": "C5=O6", "length_angstrom": 1.197}
{"bond": "C5-O7", "length_angstrom": 1.334}
{"bond": "C4-C8", "length_angstrom": 1.520}
{"bond": "C8=O9", "length_angstrom": 1.213}
{"bond": "C8-N10", "length_angstrom": 1.366}
{"bond": "N10-C2", "length_angstrom": 1.400}

{"angle": "O1-C2-C3", "value_degrees": 128.6}
{"angle": "O1-C2-N10", "value_degrees": 124.2}
{"angle": "C3-C2-N10", "value_degrees": 107.2}
{"angle": "C2-C3-C4", "value_degrees": 105.1}
{"angle": "C3-C4-C5", "value_degrees": 114.9}
{"angle": "C3-C4-C8", "value_degrees": 105.2}
{"angle": "C5-C4-C8", "value_degrees": 112.5}
{"angle": "C4-C5-O6", "value_degrees": 122.1}
{"angle": "C4-C5-O7", "value_degrees": 115.2}
{"angle": "O6-C5-O7", "value_degrees": 122.6}
{"angle": "C4-C8-O9", "value_degrees": 125.9}
{"angle": "C4-C8-N10", "value_degrees": 107.7}
{"angle": "O9-C8-N10", "value_degrees": 126.3}
{"angle": "C8-N10-C2", "value_degrees": 114.3}

**O=C1C[C@H](C2CC2)C(=O)N1**

{"bond": "O1=C2", "length_angstrom": 1.203}
{"bond": "C2-C3", "length_angstrom": 1.514}
{"bond": "C3-C4", "length_angstrom": 1.536}
{"bond": "C4-C5", "length_angstrom": 1.514}
{"bond": "C5-C6", "length_angstrom": 1.504}
{"bond": "C6-C7", "length_angstrom": 1.506}
{"bond": "C4-C8", "length_angstrom": 1.525}
{"bond": "C8=O9", "length_angstrom": 1.206}
{"bond": "C8-N10", "length_angstrom": 1.382}
{"bond": "N10-C2", "length_angstrom": 1.385}
{"bond": "C7-C5", "length_angstrom": 1.498}

{"angle": "O1-C2-C3", "value_degrees": 128.1}
{"angle": "O1-C2-N10", "value_degrees": 124.9}
{"angle": "C3-C2-N10", "value_degrees": 107.0}
{"angle": "C2-C3-C4", "value_degrees": 106.1}
{"angle": "C3-C4-C5", "value_degrees": 112.3}
{"angle": "C3-C4-C8", "value_degrees": 104.3}
{"angle": "C5-C4-C8", "value_degrees": 112.9}
{"angle": "C4-C5-C6", "value_degrees": 121.1}
{"angle": "C4-C5-C7", "value_degrees": 123.0}
{"angle": "C6-C5-C7", "value_degrees": 60.2}
{"angle": "C5-C6-C7", "value_degrees": 59.7}
{"angle": "C6-C7-C5", "value_degrees": 60.1}
{"angle": "C4-C8-O9", "value_degrees": 127.8}
{"angle": "C4-C8-N10", "value_degrees": 107.7}

**O=C1C[C@H]([C@H]2CO2)C(=O)N1**

{"bond": "O1=C2", "length_angstrom": 1.202}
{"bond": "C2-C3", "length_angstrom": 1.515}
{"bond": "C3-C4", "length_angstrom": 1.536}
{"bond": "C4-C5", "length_angstrom": 1.507}
{"bond": "C5-C6", "length_angstrom": 1.459}
{"bond": "C6-O7", "length_angstrom": 1.439}
{"bond": "C4-C8", "length_angstrom": 1.526}
{"bond": "C8=O9", "length_angstrom": 1.205}
{"bond": "C8-N10", "length_angstrom": 1.378}
{"bond": "N10-C2", "length_angstrom": 1.385}
{"bond": "O7-C5", "length_angstrom": 1.426}

{"angle": "O1-C2-C3", "value_degrees": 127.8}
{"angle": "O1-C2-N10", "value_degrees": 125.0}
{"angle": "C3-C2-N10", "value_degrees": 107.1}
{"angle": "C2-C3-C4", "value_degrees": 105.7}
{"angle": "C3-C4-C5", "value_degrees": 111.5}
{"angle": "C3-C4-C8", "value_degrees": 104.5}
{"angle": "C5-C4-C8", "value_degrees": 112.2}
{"angle": "C4-C5-C6", "value_degrees": 124.6}
{"angle": "C4-C5-O7", "value_degrees": 115.2}
{"angle": "C6-C5-O7", "value_degrees": 59.8}
{"angle": "C5-C6-O7", "value_degrees": 59.0}
{"angle": "C6-O7-C5", "value_degrees": 61.2}
{"angle": "C4-C8-O9", "value_degrees": 127.3}
{"angle": "C4-C8-N10", "value_degrees": 107.6}